Bond dissociation enthalpy by substituent, calculated (gas phase, 298.15 K, ±0.019 eV)

substituent: molecule; product; bond dissociation enthalpy (eV)
4-chlorophenyl: C=C(C)CC(=O)OC(C)Cc1ccc(Cl)cc1; C=C(C)CC(=O)OC(C)[CH]c1ccc(Cl)cc1 + [H]; 3.891
phenyl: C=C(C)CC(=O)OC(C)Cc1ccccc1; C=C(C)CC(=O)OC(C)[CH]c1ccccc1 + [H]; 3.989
2-oxopropyl: C=C(C)CC(=O)OC(C)CCC(C)=O; C=C(C)CC(=O)OC(C)[CH]CC(C)=O + [H]; 4.256
cyclobutyl: C=C(C)CC(=O)OC(C)CC1CCC1; C=C(C)CC(=O)OC(C)[CH]C1CCC1 + [H]; 4.342
allyl: C=CCCC(C)OC(=O)CC(=C)C; C=CC[CH]C(C)OC(=O)CC(=C)C + [H]; 4.358
H: C=C(C)CC(=O)OC(C)C; [CH2]C(C)OC(=O)CC(=C)C + [H]; 4.457

trimethylsilyl: C[Si](C)(C)CC(=O)O; C[Si](C)(C)CC([O])=O + [H]; 4.695
H: CC(=O)O; CC([O])=O + [H]; 4.739
mercapto: O=C(O)CS; [O]C(=O)CS + [H]; 4.743
ethyl: CCCC(=O)O; CCCC([O])=O + [H]; 4.749
methoxymethyl: COCCC(=O)O; COCCC([O])=O + [H]; 4.756
methyl: CCC(=O)O; CCC([O])=O + [H]; 4.757
benzyl: O=C(O)CCc1ccccc1; [O]C(=O)CCc1ccccc1 + [H]; 4.759
2-hydroxyethyl: O=C(O)CCCO; [O]C(=O)CCCO + [H]; 4.778
phenoxy: O=C(O)COc1ccccc1; [O]C(=O)COc1ccccc1 + [H]; 4.790
methoxy: COCC(=O)O; COCC([O])=O + [H]; 4.791
fluoro: O=C(O)CF; [O]C(=O)CF + [H]; 4.826
acetamido: CC(=O)NCC(=O)O; CC(=O)NCC([O])=O + [H]; 4.839

H: CCC1CO1; C[CH]C1CO1 + [H]; 4.193
amino: NCCC1CO1; NC[CH]C1CO1 + [H]; 4.200
chloro: ClCCC1CO1; ClC[CH]C1CO1 + [H]; 4.223
acetoxy: CC(=O)OCCC1CO1; CC(=O)OC[CH]C1CO1 + [H]; 4.223
formyl: O=CCCC1CO1; O=CC[CH]C1CO1 + [H]; 4.241
fluoromethyl: FCCCC1CO1; FCC[CH]C1CO1 + [H]; 4.242
phenyl: c1ccc(CCC2CO2)cc1; [CH](Cc1ccccc1)C1CO1 + [H]; 4.249
fluoro: FCCC1CO1; FC[CH]C1CO1 + [H]; 4.255
4-aminophenyl: Nc1ccc(CCC2CO2)cc1; Nc1ccc(C[CH]C2CO2)cc1 + [H]; 4.273
hydroxymethyl: OCCCC1CO1; OCC[CH]C1CO1 + [H]; 4.280
4-methoxyphenyl: COc1ccc(CCC2CO2)cc1; COc1ccc(C[CH]C2CO2)cc1 + [H]; 4.285